## Conformers of C#Cc1cocc1C(=O)O, calculated (gas phase, atoms numbered as in the SMILES, hydrogens last, ±0.4 kJ/mol)

conformer	shape	energy above the lowest (kJ/mol)
1	C6-C7-C8-O9 179°; C7-C8-O10-H14 180°	0.00
2	C6-C7-C8-O9 -1°; C7-C8-O10-H14 -180°	0.72
3	C6-C7-C8-O9 0°; C7-C8-O10-H14 0°	6.18
4	C6-C7-C8-O9 152°; C7-C8-O10-H14 -12°	27.47